# Computed reaction enthalpies from bond strengths (isolated molecules, 298.15 K, bond dissociation enthalpies in kJ/mol, ±2 kJ/mol)

CC(=O)CC(C)CCN + [H][H] → C + CC(CC=O)CCN; broken C-C in CC(=O)CC(C)CCN 356, H-H in [H][H] 435; formed C-H in C 438, C-H in CC(CC=O)CCN 374; ΔH 791 - 812 = -21 kJ/mol

O=C(CBr)CCO + F → O=C(CF)CCO + Br; broken C-Br in O=C(CBr)CCO 260, F-H in F 570; formed C-F in O=C(CF)CCO 435, Br-H in Br 365; ΔH 830 - 800 = 30 kJ/mol